# Geometry and vibrations, computed (isolated molecules, Å, at the energy minimum)

## COCC/C=C\Cl, C5H9ClO

Vibrational wavenumbers, cm⁻¹: 19, 87, 102, 180, 228, 256, 310, 423, 547, 578, 736, 761, 840, 913, 955, 1042, 1081, 1104, 1171, 1187, 1202, 1246, 1259, 1302, 1340, 1390, 1419, 1481, 1482, 1500, 1513, 1530, 1680, 2980, 2996, 3018, 3051, 3055, 3115, 3142, 3181, 3229
Zero-point energy: 351 kJ/mol
Entropy at 298.15 K (vibrations below 60 cm^-1 counted as 60): 382.2 J/(mol K)
Rotational constants (GHz): 6.507, 0.784, 0.761

16
COCC/C=C\Cl
C 2.270 -1.281 0.420
O 1.415 -0.304 -0.124
C 0.410 0.071 0.793
C -0.482 1.106 0.134
C -1.164 0.561 -1.077
C -2.471 0.378 -1.235
Cl -3.652 0.765 -0.028
H 2.757 -0.916 1.330
H 1.721 -2.196 0.661
H 3.027 -1.504 -0.326
H 0.867 0.487 1.698
H -0.180 -0.807 1.084
H -1.217 1.452 0.859
H 0.138 1.958 -0.151
H -0.534 0.262 -1.906
H -2.907 -0.032 -2.131

## N#C[C@@H]1CCCC[C@H](F)CC1, C9H14FN

Vibrational wavenumbers, cm⁻¹: 74, 96, 131, 195, 221, 233, 261, 282, 346, 386, 418, 443, 464, 572, 622, 664, 730, 767, 810, 824, 866, 904, 919, 992, 1005, 1027, 1031, 1081, 1108, 1134, 1138, 1172, 1179, 1216, 1245, 1262, 1284, 1306, 1334, 1342, 1363, 1376, 1388, 1398, 1403, 1417, 1422, 1428, 1478, 1492, 1496, 1502, 1509, 1532, 2287, 3031, 3035, 3040, 3046, 3050, 3056, 3058, 3071, 3079, 3086, 3091, 3095, 3100, 3123
Zero-point energy: 577 kJ/mol
Entropy at 298.15 K (vibrations below 60 cm^-1 counted as 60): 415.4 J/(mol K)
Rotational constants (GHz): 1.634, 0.828, 0.703

25
N#C[C@@H]1CCCC[C@H](F)CC1
N -0.877 -3.410 0.754
C -0.150 -2.517 0.860
C 0.753 -1.363 0.969
C 0.039 -0.229 1.728
C -1.253 0.295 1.087
C -1.115 1.601 0.296
C 0.117 1.763 -0.588
C 0.243 0.834 -1.776
F -0.842 1.056 -2.628
C 0.302 -0.656 -1.494
C 1.329 -1.042 -0.421
H 1.588 -1.690 1.592
H 0.753 0.582 1.879
H -0.189 -0.622 2.719
H -1.980 0.476 1.879
H -1.696 -0.486 0.471
H -1.098 2.428 1.010
H -2.009 1.742 -0.313
H 0.119 2.780 -0.985
H 1.028 1.676 0.007
H 1.134 1.123 -2.339
H 0.550 -1.151 -2.432
H -0.692 -1.009 -1.224
H 1.873 -1.927 -0.749
H 2.076 -0.254 -0.303

## C[S@@](=O)[C@@H]1CC[C@@H](Br)C1, C6H11BrOS

Vibrational wavenumbers, cm⁻¹: 40, 71, 118, 162, 204, 234, 266, 300, 321, 395, 475, 532, 571, 678, 703, 774, 833, 907, 925, 945, 950, 962, 977, 1018, 1076, 1090, 1105, 1162, 1179, 1216, 1252, 1280, 1298, 1306, 1330, 1339, 1348, 1368, 1455, 1474, 1475, 1481, 1498, 3029, 3046, 3050, 3070, 3080, 3120, 3131, 3133, 3144, 3152, 3159
Zero-point energy: 432 kJ/mol
Entropy at 298.15 K (vibrations below 60 cm^-1 counted as 60): 420.8 J/(mol K)
Rotational constants (GHz): 2.454, 0.449, 0.436

20
C[S@@](=O)[C@@H]1CC[C@@H](Br)C1
C 1.579 -1.157 -2.121
S 1.477 0.435 -1.300
O 0.521 1.258 -2.084
C 0.583 -0.122 0.176
C -0.858 -0.586 -0.132
C -1.767 0.337 0.692
C -0.886 0.837 1.822
Br -0.703 -0.556 3.195
C 0.452 1.063 1.145
H 2.071 -0.984 -3.075
H 0.576 -1.544 -2.285
H 2.171 -1.840 -1.514
H 1.185 -0.918 0.616
H -1.085 -0.494 -1.193
H -0.983 -1.625 0.165
H -2.677 -0.147 1.038
H -2.045 1.205 0.090
H -1.271 1.699 2.355
H 0.374 1.993 0.573
H 1.287 1.147 1.836

## C[S@@](=O)[C@@H]1CC[C@H](Br)C1, C6H11BrOS

Vibrational wavenumbers, cm⁻¹: 36, 75, 125, 195, 212, 223, 248, 281, 323, 376, 397, 455, 642, 663, 704, 766, 855, 922, 927, 942, 949, 965, 976, 1026, 1073, 1110, 1120, 1149, 1192, 1216, 1256, 1279, 1291, 1311, 1332, 1345, 1352, 1355, 1455, 1475, 1489, 1500, 1511, 3032, 3044, 3057, 3062, 3079, 3099, 3113, 3124, 3133, 3150, 3159
Zero-point energy: 432 kJ/mol
Entropy at 298.15 K (vibrations below 60 cm^-1 counted as 60): 422.3 J/(mol K)
Rotational constants (GHz): 2.400, 0.411, 0.375

20
C[S@@](=O)[C@@H]1CC[C@H](Br)C1
C 2.247 -1.155 1.237
S 0.472 -1.043 1.492
O 0.280 -0.602 2.893
C 0.206 0.405 0.433
C -1.266 0.848 0.563
C -1.942 0.313 -0.700
C -0.853 0.522 -1.735
Br -1.191 -0.390 -3.416
C 0.415 0.027 -1.048
H 2.597 -1.996 1.830
H 2.700 -0.232 1.595
H 2.469 -1.325 0.185
H 0.895 1.170 0.793
H -1.312 1.936 0.580
H -1.717 0.492 1.489
H -2.147 -0.755 -0.606
H -2.870 0.821 -0.949
H -0.770 1.574 -2.002
H 1.321 0.449 -1.475
H 0.466 -1.060 -1.159